Reaction energies (calculated, gas phase, 298.15 K, ±2 to 4 kJ/mol)

| reaction | ΔH (kJ/mol) | ΔG (kJ/mol) |
| --- | --- | --- |
| O=C(CF)Nc1cccc(S)c1 + C (methane) → CCF + O=CNc1cccc(S)c1 | 28.9 | 19.7 |
| O=C(CF)Nc1cccc(S)c1 + ClCl (chlorine) → O=C(CF)Nc1ccc(Cl)c(S)c1 + Cl (hydrogen chloride) | -119.7 | -116.5 |
| O=C(CF)Nc1cccc(S)c1 + O[N+](=O)[O-] (nitric acid) → O=C(CF)Nc1cc(S)ccc1[N+](=O)[O-] + O (water) | -123.5 | -115.2 |
| O=C(CF)Nc1cccc(S)c1 + C (methane) → CC(=O)Nc1cccc(S)c1 + CF (fluoromethane) | 19.4 | 10.7 |
| COc1ccc2ccncc2c1C + ClCl (chlorine) → Cc1c(OCCl)ccc2ccncc12 + Cl (hydrogen chloride) | -126.4 | -122.5 |
| COc1ccc2ccncc2c1C + ClCl (chlorine) → COc1cc(Cl)c2ccncc2c1C + Cl (hydrogen chloride) | -121.5 | -119.1 |
| COc1ccc2ccncc2c1C + ClCl (chlorine) → COc1c(Cl)cc2ccncc2c1C + Cl (hydrogen chloride) | -113.0 | -110.7 |
| COc1ccc2ccncc2c1C + O[N+](=O)[O-] (nitric acid) → COc1ccc2c([N+](=O)[O-])cncc2c1C + O (water) | -110.6 | -104.6 |
| CCC#CCCF + ClCl (chlorine) → CCC#CCC(F)Cl + Cl (hydrogen chloride) | -127.7 | -123.8 |
| CCC#CCCF + [H][H] (hydrogen) → CCC=CCCF | -161.7 | -122.7 |
| CCC#CCCF + ClCl (chlorine) → FCCC#CCCCl + Cl (hydrogen chloride) | -117.5 | -115.1 |
| CCC#CCCF + C (methane) → CCC#CCC + CF (fluoromethane) | 24.7 | 22.0 |
| COC(=O)c1cc2cccc(SC)c2[nH]1 + OO (hydrogen peroxide) → COC(=O)c1cc2cccc(S(C)=O)c2[nH]1 + O (water) | -218.2 | -209.7 |
| COC(=O)c1cc2cccc(SC)c2[nH]1 + ClCl (chlorine) → COC(=O)c1cc2cc(Cl)cc(SC)c2[nH]1 + Cl (hydrogen chloride) | -120.5 | -117.7 |
| COC(=O)c1cc2cccc(SC)c2[nH]1 + C (methane) → COC=O (methyl formate) + CSc1cccc2cc(C)[nH]c12 | 42.0 | 31.7 |
| COC(=O)c1cc2cccc(SC)c2[nH]1 + ClCl (chlorine) → COC(=O)c1cc2ccc(Cl)c(SC)c2[nH]1 + Cl (hydrogen chloride) | -120.1 | -116.9 |
| Cc1ccc(CC(N)(C#N)C(C)(C)C)cc1 + O (water) → Cc1ccc(CC(N)(C(N)=O)C(C)(C)C)cc1 | -77.5 | -26.0 |
| Cc1ccc(CC(N)(C#N)C(C)(C)C)cc1 + O[N+](=O)[O-] (nitric acid) → Cc1ccc(CC(N)(C#N)C(C)(C)C)cc1[N+](=O)[O-] + O (water) | -115.8 | -105.9 |
| Cc1ccc(CC(N)(C#N)C(C)(C)C)cc1 + ClCl (chlorine) → Cc1ccc(CC(N)(C#N)C(C)(C)C)c(Cl)c1 + Cl (hydrogen chloride) | -120.2 | -117.2 |
| Cc1ccc(CC(N)(C#N)C(C)(C)C)cc1 + C (methane) → CC(C)(C)C(N)C#N + CCc1ccc(C)cc1 | 22.2 | 6.6 |
| O=C(O)c1ccccc1-c1ccccc1 + C (methane) → Cc1ccccc1-c1ccccc1 + O=CO (formic acid) | 30.4 | 19.3 |
| O=C(O)c1ccccc1-c1ccccc1 + O[N+](=O)[O-] (nitric acid) → O=C(O)c1ccc([N+](=O)[O-])cc1-c1ccccc1 + O (water) | -122.6 | -116.7 |
| O=C(O)c1ccccc1-c1ccccc1 + O[N+](=O)[O-] (nitric acid) → O=C(O)c1ccccc1-c1ccc([N+](=O)[O-])cc1 + O (water) | -128.8 | -122.2 |
| O=C(O)c1ccccc1-c1ccccc1 → c1ccc(-c2ccccc2)cc1 (biphenyl) + O=C=O (carbon dioxide) | -35.9 | -77.5 |
| C1CSCCC2CCNCCC2C1 + ClCl (chlorine) → ClC1CC2CCNCCC2CCCS1 + Cl (hydrogen chloride) | -122.0 | -120.1 |
| C1CSCCC2CCNCCC2C1 + ClCl (chlorine) → ClC1CSCCC2CCNCCC2C1 + Cl (hydrogen chloride) | -135.3 | -132.5 |
| C1CSCCC2CCNCCC2C1 + OO (hydrogen peroxide) → O=S1CCCC2CCNCCC2CC1 + O (water) | -221.8 | -214.9 |
| C=CBCC#N + O (water) → CC(O)BCC#N | -13.6 | 32.7 |
| C=CBCC#N + Br (hydrogen bromide) → N#CCBCCBr | -59.0 | -14.8 |
| OCN1CCCO1 + ClCl (chlorine) → OC(Cl)N1CCCO1 + Cl (hydrogen chloride) | -139.4 | -136.3 |
| OCN1CCCO1 + ClCl (chlorine) → OCN1CCC(Cl)O1 + Cl (hydrogen chloride) | -144.2 | -140.3 |
| OCN1CCCO1 → O=CN1CCCO1 + [H][H] (hydrogen) | 35.2 | -1.9 |
| COCC(F)Cc1ccc(C)cc1 + ClCl (chlorine) → COC(Cl)C(F)Cc1ccc(C)cc1 + Cl (hydrogen chloride) | -138.4 | -134.1 |
| COCC(F)Cc1ccc(C)cc1 + ClCl (chlorine) → COCC(F)Cc1ccc(C)cc1Cl + Cl (hydrogen chloride) | -122.7 | -120.8 |
| COCC(F)Cc1ccc(C)cc1 + C (methane) → CCc1ccc(C)cc1 + COCCF | 34.6 | 21.8 |
| COCC(F)Cc1ccc(C)cc1 + O[N+](=O)[O-] (nitric acid) → COCC(F)Cc1ccc(C)c([N+](=O)[O-])c1 + O (water) | -125.3 | -114.2 |
| Fc1ccc2cccc(-c3ccccc3)c2c1 + ClCl (chlorine) → Fc1ccc2cccc(-c3cccc(Cl)c3)c2c1 + Cl (hydrogen chloride) | -123.0 | -119.8 |
| Fc1ccc2cccc(-c3ccccc3)c2c1 + O[N+](=O)[O-] (nitric acid) → O=[N+]([O-])c1cccc(-c2cccc3ccc(F)cc23)c1 + O (water) | -126.8 | -119.3 |
| Fc1ccc2cccc(-c3ccccc3)c2c1 + ClCl (chlorine) → Fc1ccc2cccc(-c3ccccc3)c2c1Cl + Cl (hydrogen chloride) | -86.4 | -83.8 |
| Fc1ccc2cccc(-c3ccccc3)c2c1 + O[N+](=O)[O-] (nitric acid) → O=[N+]([O-])c1cc(F)cc2c(-c3ccccc3)cccc12 + O (water) | -105.3 | -98.7 |
| C#Cc1ncccc1N + O[N+](=O)[O-] (nitric acid) → C#Cc1ncc([N+](=O)[O-])cc1N + O (water) | -119.4 | -114.2 |
| C#Cc1ncccc1N + O[N+](=O)[O-] (nitric acid) → C#Cc1nccc([N+](=O)[O-])c1N + O (water) | -125.6 | -120.3 |
| C#Cc1ncccc1N + [H][H] (hydrogen) → C=Cc1ncccc1N | -170.4 | -133.7 |
| C#Cc1ncccc1N + C (methane) → C#C (acetylene) + Cc1ncccc1N | 27.9 | 27.4 |